Computed tautomers (isolated molecules, 298.15 K, ±0.5 kcal/mol)

tautomer A: tautomer B, ΔH (A to B) (kcal/mol), ΔG (A to B) (kcal/mol)
NCC(=C(O)NCCl)C(F)(F)F: NCC(C(=O)NCCl)C(F)(F)F, -15.7, -16.1
NCC(C(O)=NCCl)C(F)(F)F: NCC(C(=O)NCCl)C(F)(F)F, -12.9, -13.3
NCC(Cc1ccccc1)=C(O)NC=C(N)O: NCC(Cc1ccccc1)C(=O)NCC(N)=O, -46.4, -46.2
N=C(O)CNC(=O)C(CN)Cc1ccccc1: NCC(Cc1ccccc1)C(=O)NCC(N)=O, -12.1, -12.2
NCC(Cc1ccccc1)C(O)=NC=C(N)O: NCC(Cc1ccccc1)C(=O)NCC(N)=O, -29.2, -29.3
NCC(Cc1ccccc1)C(=O)NC=C(N)O: NCC(Cc1ccccc1)C(=O)NCC(N)=O, -20.2, -20.7
NCCC(F)=C(O)NCBr: NCCC(F)C(=O)NCBr, -21.0, -21.4
NCCC(F)C(O)=NCBr: NCCC(F)C(=O)NCBr, -14.2, -14.7
NCCNC(O)=C(CN)CF: NCCNC(=O)C(CN)CF, -22.3, -22.7
NCCN=C(O)C(CN)CF: NCCNC(=O)C(CN)CF, -11.3, -11.7